Computed reaction enthalpies from bond strengths (gas phase, 298.15 K, bond dissociation enthalpies in kJ/mol, machine-learned potential, ±3 kJ/mol)

Cc1nc(C=O)cc(Cc2ccccc2)n1 + CCl (chloromethane) → C (methane) + Cc1nc(C=O)cc(C(Cl)c2ccccc2)n1
Broken: H-C in Cc1nc(C=O)cc(Cc2ccccc2)n1 342.8, C-Cl in CCl (chloromethane) 349.7
Formed: H-C in C (methane) 438.0, C-Cl in Cc1nc(C=O)cc(C(Cl)c2ccccc2)n1 266.3
ΔH = 692.5 - 704.3 = -11.8 kJ/mol

Cc1nc(N(C)C)cc(C(C)(C)C)n1 + F (hydrogen fluoride) → CC(C)(C)F + Cc1nccc(N(C)C)n1
Broken: C-C in Cc1nc(N(C)C)cc(C(C)(C)C)n1 403.0, F-H in F (hydrogen fluoride) 570.3
Formed: C-F in CC(C)(C)F 488.6, C-H in Cc1nccc(N(C)C)n1 445.7
ΔH = 973.3 - 934.3 = 39.0 kJ/mol